# Calculated heats of reaction (gas phase, 298.15 K, ±0.7 kcal/mol)

reaction	type	reaction enthalpy (kcal/mol)
CC(CCC#N)C(F)(F)F + methane, C = CCC(F)(F)F + CCCC#N	exchange of groups with methane	2.2
CC(CCC#N)C(F)(F)F + water, O = CC(CCC(N)=O)C(F)(F)F	addition of water to the C≡N bond	-18.0
CC(CCC#N)C(F)(F)F + chlorine, ClCl = CC(Cl)(CCC#N)C(F)(F)F + hydrogen chloride, Cl	chlorination of a saturated carbon	-26.4
CC(CCC#N)C(F)(F)F + chlorine, ClCl = CC(C(Cl)CC#N)C(F)(F)F + hydrogen chloride, Cl	chlorination of a saturated carbon	-26.3